# Reaction thermochemistry (computed, gas phase, 298.15 K, ±0.5 kcal/mol)

reaction: type; reaction enthalpy (kcal/mol); Gibbs energy of reaction (kcal/mol)
OOCC=CCF + O -> OOCC(O)CCF: addition of water to the C=C bond; -13.6; -2.2
OOCC=CCF + Br -> OOCCC(Br)CF: addition of hydrogen bromide to the C=C bond; -18.2; -7.2
OOCC=CCF + C=CC=C -> OOCC1CC=CCC1CF: Diels-Alder reaction with 1,3-butadiene; -42.3; -25.8
OOCC=CCF + C -> CC=CCF + COO: exchange of groups with methane; 4.1; 1.9
OOCC=CCl + C=CC=C -> OOCC1CC=CCC1Cl: Diels-Alder reaction with 1,3-butadiene; -43.6; -28.4
OOCC=CCl + O -> OOCCC(O)Cl: addition of water to the C=C bond; -15.4; -4.1
OOCC=CCl + ClCl -> OOC(Cl)C=CCl + Cl: chlorination of a saturated carbon; -31.2; -30.5
OOCC=CCl + [H][H] -> OOCCCCl: hydrogenation of the C=C bond; -31.5; -22.6
OOCC=CF + O -> OOCC(O)CF: addition of water to the C=C bond; -11.1; 0.2
OOCC=CF + [H][H] -> OOCCCF: hydrogenation of the C=C bond; -30.4; -21.8
OOCC=CF + ClCl -> OOC(Cl)C=CF + Cl: chlorination of a saturated carbon; -31.6; -30.8
OOCC=CF + C=CC=C -> OOCC1CC=CCC1F: Diels-Alder reaction with 1,3-butadiene; -43.1; -27.2